Geometry of C#CC[C@@](O)(C#N)P(C)C, C7H10NOP, calculated (isolated molecules, Å, at the energy minimum):

Rotational constants (GHz): 1.867, 0.795, 0.760

20
C#CC[C@@](O)(C#N)P(C)C
H 1.044 1.336 -1.581
H 1.669 -1.855 -0.960
H -2.720 2.731 -2.927
C -1.906 2.174 -2.532
N -2.153 -1.205 0.232
H -1.110 2.185 0.165
H 0.424 -2.387 0.199
C 1.383 -1.880 0.091
C -1.303 -0.428 0.104
H 0.253 -0.177 -2.044
P 1.376 -0.186 0.796
H 0.426 0.397 2.940
H -0.199 -1.181 2.405
H 1.453 -1.036 3.041
C 0.116 0.768 -1.518
H 2.145 -2.450 0.623
C 0.682 -0.541 2.452
C -0.977 1.526 -2.120
O -0.435 1.706 0.661
C -0.169 0.503 -0.029